Reaction energies (calculated, gas phase, 298.15 K, ±3 kJ/mol):

reaction: type; ΔH (kJ/mol); Gibbs energy of reaction (kJ/mol)
CCC(=O)OO + chlorine, ClCl = CC(Cl)C(=O)OO + hydrogen chloride, Cl: chlorination of a saturated carbon; -104.7; -101.7
CCC(=O)OO + dimethyl sulfide, CSC = propionic acid, CCC(=O)O + dimethyl sulfoxide, CS(C)=O: oxidation of dimethyl sulfide by the hydroperoxide; -200.3; -200.4
CCC(C)CCCN + methane, C = CCC(C)C + CCCN: exchange of groups with methane; 7.8; 0.2
CCC(C)CCCN + chlorine, ClCl = CCC(C)CCC(N)Cl + hydrogen chloride, Cl: chlorination of a saturated carbon; -154.7; -148.5
N#CCOC(=O)CC=O + water, O = N#CCOC(=O)CC(O)O: hydration of the carbonyl group; -44.9; 6.0
N#CCOC(=O)CC=O + methane, C = CC(=O)OCC#N + acetaldehyde, CC=O: exchange of groups with methane; -4.5; -15.7
CP(C)NCc1ncns1 + nitric acid, O[N+](=O)[O-] = CP(C)NCc1nc([N+](=O)[O-])ns1 + water, O: nitration of the aromatic ring with nitric acid; -83.3; -76.1
CP(C)NCc1ncns1 + chlorine, ClCl = CP(C)NCc1nc(Cl)ns1 + hydrogen chloride, Cl: chlorination of the aromatic ring; -113.3; -109.7
C#CCC(C)(C)OC(C)=O + water, O = C#CCC(C)(C)O + acetic acid, CC(=O)O: hydrolysis of the C(=O)-O bond; 1.7; -5.0
C#CCC(C)(C)OC(C)=O + hydrogen, [H][H] = C=CCC(C)(C)OC(C)=O: hydrogenation of the C#C bond to C=C; -167.4; -129.9